Conformers (computed, gas phase, atoms numbered as in the SMILES, hydrogens last, ±0.4 kJ/mol)

C=C/C=C(\C=O)S(C)(=O)=O:

| conformer | shape | relative energy (kJ/mol) |
| --- | --- | --- |
| 1 | C1-C2-C3-C4 180°; C3-C4-C5-O6 10°; C3-C4-S7-C8 -109° | 0.0 |
| 2 | C1-C2-C3-C4 -180°; C3-C4-C5-O6 -169°; C3-C4-S7-C8 123° | 1.3 |
| 3 | C1-C2-C3-C4 -41°; C3-C4-C5-O6 158°; C3-C4-S7-C8 -120° | 11.6 |
| 4 | C1-C2-C3-C4 -45°; C3-C4-C5-O6 178°; C3-C4-S7-C8 128° | 14.4 |

C=C/C=C(/C=O)SC:

| conformer | shape | relative energy (kJ/mol) |
| --- | --- | --- |
| 1 | C1-C2-C3-C4 177°; C3-C4-C5-O6 174°; C3-C4-S7-C8 135° | 0.0 |
| 2 | C1-C2-C3-C4 -178°; C3-C4-C5-O6 13°; C3-C4-S7-C8 -121° | 8.0 |
| 3 | C1-C2-C3-C4 23°; C3-C4-C5-O6 169°; C3-C4-S7-C8 148° | 13.3 |
| 4 | C1-C2-C3-C4 -31°; C3-C4-C5-O6 17°; C3-C4-S7-C8 -131° | 23.9 |

C=C/C=C(/C=O)c1ccc(C)cc1:

| conformer | shape | relative energy (kJ/mol) |
| --- | --- | --- |
| 1 | C1-C2-C3-C4 -177°; C3-C4-C5-O6 177°; C3-C4-C7-C8 50° | 0.0 |
| 2 | C1-C2-C3-C4 -180°; C3-C4-C5-O6 0°; C3-C4-C7-C8 91° | 10.7 |
| 3 | C1-C2-C3-C4 180°; C3-C4-C5-O6 0°; C3-C4-C7-C8 91° | 10.7 |
| 4 | C1-C2-C3-C4 30°; C3-C4-C5-O6 177°; C3-C4-C7-C8 55° | 17.1 |

C=C/C=C(/C=O)c1ccc(Cl)cc1:

| conformer | shape | relative energy (kJ/mol) |
| --- | --- | --- |
| 1 | C1-C2-C3-C4 178°; C3-C4-C5-O6 -177°; C3-C4-C7-C8 131° | 0.0 |
| 2 | C1-C2-C3-C4 180°; C3-C4-C5-O6 -1°; C3-C4-C7-C8 90° | 11.9 |
| 3 | C1-C2-C3-C4 -29°; C3-C4-C5-O6 -176°; C3-C4-C7-C8 125° | 16.8 |
| 4 | C1-C2-C3-C4 -31°; C3-C4-C5-O6 -1°; C3-C4-C7-C8 -57° | 24.5 |

C=C/C=C(\C=O)c1ccc(Cl)cc1:

| conformer | shape | relative energy (kJ/mol) |
| --- | --- | --- |
| 1 | C1-C2-C3-C4 -179°; C3-C4-C5-O6 -179°; C3-C4-C7-C8 41° | 0.0 |
| 2 | C1-C2-C3-C4 179°; C3-C4-C5-O6 -11°; C3-C4-C7-C8 138° | 2.0 |
| 3 | C1-C2-C3-C4 43°; C3-C4-C5-O6 -169°; C3-C4-C7-C8 39° | 10.8 |
| 4 | C1-C2-C3-C4 49°; C3-C4-C5-O6 42°; C3-C4-C7-C8 36° | 30.1 |

C=C/C=C(/C=O)c1ccc(F)cc1:

| conformer | shape | relative energy (kJ/mol) |
| --- | --- | --- |
| 1 | C1-C2-C3-C4 177°; C3-C4-C5-O6 -177°; C3-C4-C7-C8 131° | 0.0 |
| 2 | C1-C2-C3-C4 -180°; C3-C4-C5-O6 0°; C3-C4-C7-C8 91° | 11.8 |
| 3 | C1-C2-C3-C4 31°; C3-C4-C5-O6 176°; C3-C4-C7-C8 54° | 16.9 |
| 4 | C1-C2-C3-C4 30°; C3-C4-C5-O6 2°; C3-C4-C7-C8 58° | 24.6 |